Calculated geometry (gas phase, Å, at the energy minimum)

18
C5H9NO2S
H 0.43 1.82 -1.25
C 1.34 -0.13 -1.28
C -1.18 1.77 0.91
H -0.72 0.50 -1.39
C -0.02 0.94 0.61
H 1.63 0.08 -2.31
N -2.15 2.37 1.14
H 2.35 -0.51 0.30
H -2.40 -0.67 0.58
S -0.24 -0.62 1.58
O 2.48 0.06 -0.47
C 0.20 0.81 -0.90
H -1.19 -1.55 -0.41
H 0.86 1.37 1.07
H 1.01 -1.17 -1.23
O 0.98 -1.44 1.36
H -1.82 -2.27 1.09
C -1.55 -1.35 0.59

Structure: C[S@@](=O)[C@H](C#N)CCO

17
C4H9NOSSi
H -2.51 -1.79 0.62
H -0.85 -2.21 2.31
H 0.83 0.31 -2.76
H 2.00 1.66 -2.73
H 2.38 0.16 -1.84
H -1.51 1.04 0.76
C 0.14 -0.04 -0.03
H -0.24 0.74 1.94
Si -1.77 -1.20 1.75
C 1.28 -0.86 0.36
C 1.58 0.83 -2.16
C -0.80 0.29 1.12
O -0.43 2.25 -1.22
H -0.39 -0.52 -0.86
S 0.78 1.55 -0.73
H -2.71 -0.75 2.79
N 2.21 -1.47 0.66

Structure: C[S@@](=O)[C@@H](C#N)C[SiH3]